# Bonds broken and formed (calculated, isolated molecules, 298.15 K, bond dissociation enthalpies in kJ/mol, ±2 kJ/mol)

CC(C)(C)c1cc([N+](=O)[O-])[nH]n1 + CCl -> CC + CC(C)(Cl)c1cc([N+](=O)[O-])[nH]n1: ΔH -7.7 kJ/mol
  broken: C-C in CC(C)(C)c1cc([N+](=O)[O-])[nH]n1 324.9, C-Cl in CCl 349.7
  formed: C-C in CC 376.5, C-Cl in CC(C)(Cl)c1cc([N+](=O)[O-])[nH]n1 305.8

CC(C)c1cc(Br)n[nH]1 + Cl -> CC(Cl)c1cc(Br)n[nH]1 + C: ΔH 16.1 kJ/mol
  broken: C-C in CC(C)c1cc(Br)n[nH]1 321.6, Cl-H in Cl 431.1
  formed: C-Cl in CC(Cl)c1cc(Br)n[nH]1 298.6, C-H in C 438.0

CC(C)c1cc(C(=O)O)n[nH]1 + C -> CC(C)C + O=C(O)c1cc[nH]n1: ΔH 25.7 kJ/mol
  broken: C-C in CC(C)c1cc(C(=O)O)n[nH]1 460.5, C-H in C 438.0
  formed: C-C in CC(C)C 369.2, C-H in O=C(O)c1cc[nH]n1 503.6

CC(C)c1cc(C(C)(C)C)[nH]n1 + Cl -> CCl + CC(C)c1cc(C(C)C)[nH]n1: ΔH 41.4 kJ/mol
  broken: C-C in CC(C)c1cc(C(C)(C)C)[nH]n1 317.8, Cl-H in Cl 431.1
  formed: C-Cl in CCl 349.7, C-H in CC(C)c1cc(C(C)C)[nH]n1 357.8

CC(C)c1cc(C(F)(F)F)n[nH]1 + ClCl -> CC(C)(Cl)c1cc(C(F)(F)F)n[nH]1 + Cl: ΔH -131.9 kJ/mol
  broken: C-H in CC(C)c1cc(C(F)(F)F)n[nH]1 358.6, Cl-Cl in ClCl 242.0
  formed: C-Cl in CC(C)(Cl)c1cc(C(F)(F)F)n[nH]1 301.4, H-Cl in Cl 431.1

CC(C)c1cc(C2CC2)n[nH]1 + OO -> CC(O)c1cc(C2CC2)n[nH]1 + CO: ΔH -202.5 kJ/mol
  broken: C-C in CC(C)c1cc(C2CC2)n[nH]1 319.6, O-O in OO 209.5
  formed: C-O in CC(O)c1cc(C2CC2)n[nH]1 347.5, C-O in CO 384.1